Electron affinities of radicals, computed (gas phase, 298.15 K, from a machine-learned potential, ±2 kJ/mol)

radical,anion,electron affinity (kJ/mol)
OCC1CCCC1[S],OCC1CCCC1[S-],248
[O]OC1CCCC1C(F)(F)F,[O-]OC1CCCC1C(F)(F)F,169
[O]OC1CCCC1C1CC1,[O-]OC1CCCC1C1CC1,132